## Conformers (calculated, isolated molecules, atoms numbered as in the SMILES, hydrogens last, ±0.1 kcal/mol)

### NNc1nccnc1C(=O)Oc1ccccc1

conformer: shape | energy above the lowest (kcal/mol)
1: H18-N1-N2-C3 52°; N1-N2-C3-N4 3°; N7-C8-C9-O10 -179°; C8-C9-O11-C12 180°; C9-O11-C12-C13 120°; hydrogen bond N2-H···O10 1.95 Å | 0.00
2: H18-N1-N2-C3 75°; N1-N2-C3-N4 -10°; N7-C8-C9-O10 -18°; C8-C9-O11-C12 -180°; C9-O11-C12-C13 61° | 4.16

### C=C[C@H]1C(=O)N[C@H]1Cc1ccccc1

1: C1-C2-C3-C4 11°; N6-C7-C8-C9 -64°; C7-C8-C9-C10 -83° | 0.00
2: C1-C2-C3-C4 132°; N6-C7-C8-C9 -67°; C7-C8-C9-C10 96° | 0.37
3: C1-C2-C3-C4 4°; N6-C7-C8-C9 179°; C7-C8-C9-C10 -116° | 0.71